Proton affinities of Nc1cccc(N)c1, calculated (gas phase, 298.15 K, machine-learned potential, ±0.5 kcal/mol):

ion formed: atom, proton affinity (kcal/mol)
- Nc1cccc([NH3+])c1: N, 214.1